Dissociation curves, calculated (gas phase, molecules kept rigid in the shapes that they have in contact, zero with the same shapes far apart, ±0.004 eV)

C=CCCC=O and dimethyl sulfide, CSC, C···S:

| distance (Å) | interaction energy (eV) |
| --- | --- |
| 2.85 | -0.125 |
| 3.05 | -0.216 |
| 3.25 | -0.237 |
| 3.45 | -0.224 |
| 3.65 | -0.198 |
| 3.95 | -0.154 |
| 4.25 | -0.116 |
| 4.75 | -0.072 |
| 5.25 | -0.045 |
| 6.25 | -0.019 |
| 7.25 | -0.010 |
| 9.25 | -0.004 |

acetylene, C#C and uracil, O=c1cc[nH]c(=O)[nH]1, C···H:

| distance (Å) | interaction energy (eV) |
| --- | --- |
| 1.94 | -0.137 |
| 2.14 | -0.225 |
| 2.34 | -0.245 |
| 2.54 | -0.233 |
| 2.74 | -0.207 |
| 3.04 | -0.162 |
| 3.34 | -0.122 |
| 3.84 | -0.075 |
| 4.34 | -0.046 |
| 5.34 | -0.019 |
| 6.34 | -0.009 |
| 8.34 | -0.003 |

methyl isocyanide, [C-]#[N+]C and furan, c1ccoc1, C···C:

| distance (Å) | interaction energy (eV) |
| --- | --- |
| 2.97 | -0.066 |
| 3.17 | -0.140 |
| 3.37 | -0.156 |
| 3.57 | -0.147 |
| 3.77 | -0.129 |
| 4.07 | -0.100 |
| 4.37 | -0.075 |
| 4.87 | -0.046 |
| 5.37 | -0.028 |
| 6.37 | -0.011 |
| 7.37 | -0.005 |
| 9.37 | -0.001 |